Reaction enthalpies from bond strengths, computed (isolated molecules, 298.15 K, bond dissociation enthalpies in kcal/mol, machine-learned potential, ±0.6 kcal/mol)

C#Cc1cc(C(N)=O)cc(C(=O)OC)c1 + chloromethane, CCl → propyne, C#CC + COC(=O)c1cc(Cl)cc(C(N)=O)c1: ΔH 0.4 kcal/mol
  broken: C-C in C#Cc1cc(C(N)=O)cc(C(=O)OC)c1 139.4, C-Cl in chloromethane, CCl 83.6
  formed: C-C in propyne, C#CC 126.2, C-Cl in COC(=O)c1cc(Cl)cc(C(N)=O)c1 96.4

O=Cc1ccc(Cc2ccccc2)cn1 + methane, C → ethylbenzene, CCc1ccccc1 + 2-formylpyridine, O=Cc1ccccn1: ΔH 5.7 kcal/mol
  broken: C-C in O=Cc1ccc(Cc2ccccc2)cn1 92.1, C-H in methane, C 104.7
  formed: C-C in ethylbenzene, CCc1ccccc1 77.5, C-H in 2-formylpyridine, O=Cc1ccccn1 113.6